## Geometry (computed, isolated molecules, Å, at the energy minimum)

### CC[C@@H]1C=CCC1, C7H12

Rotational constants (GHz): 5.883, 1.780, 1.463

19
C7H12
C -0.8166 1.8225 -1.5273
C 0.0496 1.5331 -0.3098
C -0.3130 0.2215 0.3767
C 0.5200 -0.0766 1.5969
C 0.9176 -1.3486 1.6413
C 0.4039 -2.1316 0.4624
C -0.0727 -1.0267 -0.4980
H -0.6991 1.0483 -2.2855
H -1.8714 1.8599 -1.2522
H -0.5548 2.7763 -1.9826
H 1.1021 1.4902 -0.6029
H -0.0413 2.3509 0.4092
H -1.3690 0.2760 0.6711
H 0.7278 0.6670 2.3548
H 1.4974 -1.7900 2.4397
H -0.4198 -2.7813 0.7709
H 1.1622 -2.7748 0.0156
H -0.9498 -1.3170 -1.0734
H 0.7269 -0.7992 -1.2069

### O=Cc1ccc2ccc(CO)cc2n1, C11H9NO2

Rotational constants (GHz): 2.030, 0.349, 0.303

23
C11H9NO2
O -0.1181 -1.3009 4.9761
C 0.4696 -0.7936 4.0499
C -0.0742 -0.7377 2.6652
C -1.3450 -1.2835 2.3764
C -1.8045 -1.2085 1.0907
C -0.9986 -0.5954 0.1038
C -1.3965 -0.4739 -1.2509
C -0.5711 0.1229 -2.1645
C 0.6962 0.6321 -1.7765
C 1.5755 1.2748 -2.8135
O 0.9094 2.3071 -3.5251
C 1.0952 0.5329 -0.4689
C 0.2625 -0.0835 0.4980
N 0.7102 -0.1581 1.7800
H 1.4619 -0.3296 4.1610
H -1.9113 -1.7378 3.1755
H -2.7716 -1.6087 0.8158
H -2.3605 -0.8637 -1.5502
H -0.8762 0.2230 -3.1971
H 2.4912 1.6423 -2.3438
H 1.8591 0.5441 -3.5701
H 0.6452 2.9788 -2.8926
H 2.0515 0.9170 -0.1391

### CC(C)(C)[C@@H]1CC[C@H](OC(F)(F)F)C1, C10H17F3O

Rotational constants (GHz): 1.209, 0.410, 0.371

31
C10H17F3O
C 1.8822 1.9305 0.0805
C 0.4269 1.5278 0.3173
C -0.4397 2.7863 0.2771
C 0.3078 0.8866 1.6996
C -0.0199 0.5801 -0.8128
C -1.5122 0.1898 -0.7905
C -1.5489 -1.1949 -1.4330
C -0.3165 -1.8626 -0.8570
O -0.6523 -2.1964 0.5206
C -0.0452 -3.2684 1.0214
F -0.3838 -3.3909 2.2940
F -0.3888 -4.4014 0.3909
F 1.2934 -3.1976 0.9520
C 0.7465 -0.7686 -0.8836
H 2.2138 2.6309 0.8483
H 2.5475 1.0670 0.1098
H 1.9985 2.4147 -0.8908
H -0.3865 3.2647 -0.7027
H -1.4845 2.5574 0.4873
H -0.0992 3.5063 1.0225
H 0.6244 1.6005 2.4614
H 0.9368 0.0018 1.7951
H -0.7161 0.5923 1.9270
H 0.1656 1.1184 -1.7473
H -2.1372 0.9112 -1.3127
H -1.8748 0.1176 0.2349
H -1.4183 -1.1152 -2.5142
H -2.4559 -1.7610 -1.2332
H -0.0263 -2.7764 -1.3707
H 1.3044 -0.8455 -1.8169
H 1.4583 -0.9050 -0.0744

### N#CC(=C=O)CCN, C5H6N2O

Rotational constants (GHz): 2.211, 1.740, 1.162

14
C5H6N2O
N -2.6120 1.7657 -0.1496
C -1.4729 1.5478 -0.1804
C -0.0897 1.2252 -0.1637
C 0.6813 1.7396 -1.1121
O 1.3776 2.1835 -1.9186
C 0.4760 0.2634 0.8631
C -0.0218 -1.1571 0.6389
N 0.4329 -1.6393 -0.6605
H 1.5629 0.2743 0.7968
H 0.1910 0.6127 1.8557
H 0.4077 -1.7962 1.4099
H -1.1102 -1.1802 0.7632
H -0.1022 -1.2048 -1.4012
H 0.2794 -2.6346 -0.7415

### C[C@@H]1CCN[C@@H](B(O)O)O1, C5H12BNO3

Rotational constants (GHz): 2.314, 0.918, 0.761

22
C5H12BNO3
C -1.3128 -0.0754 1.9275
C -0.3633 -0.9561 1.1300
C 1.1108 -0.6631 1.4027
C 1.5632 0.6125 0.7063
N 1.2392 0.4720 -0.7069
C -0.1972 0.3261 -0.8818
B -0.5524 0.2177 -2.4234
O -0.1751 1.2373 -3.2400
O -1.2045 -0.8653 -2.9065
O -0.6323 -0.8830 -0.2751
H -1.1920 -0.2791 2.9914
H -2.3425 -0.2910 1.6483
H -1.1282 0.9854 1.7702
H -0.5697 -1.9961 1.3813
H 1.2735 -0.5937 2.4794
H 1.7086 -1.4888 1.0171
H 1.0729 1.4885 1.1566
H 2.6388 0.7390 0.8187
H 1.5631 1.2624 -1.2486
H -0.7382 1.1644 -0.4067
H -0.4076 1.0716 -4.1559
H -1.3545 -1.4851 -2.1844